Isomers (calculated, gas phase, 298.15 K, from a machine-learned potential, ±0.011 eV):

C13H18O2

isomer                           relative enthalpy (eV)
CC(C)(C)[C@@H](O)/C=C/Oc1ccccc1  0.006
CC(C)(C)[C@@H](O)/C=C\Oc1ccccc1  0.000

C5H7ClO3

isomer                     relative enthalpy (eV)
CO[C@@H]1C[C@@H](Cl)OC1=O  0.709
CC(=O)OC[C@@H](Cl)C=O      0.451
O=C1O[C@@H](CO)C[C@@H]1Cl  0.277
O=C[C@@H](CCl)CC(=O)O      0.000

C9H17NO2S

isomer                                  relative enthalpy (eV)
NS(=O)(=O)[C@@H]1CC[C@@H]2CCCC[C@@H]21  0.104
NS(=O)(=O)[C@@H]1CC[C@H]2CCCC[C@@H]21   0.068
NS(=O)(=O)[C@@H]1CC[C@H]2CCCC[C@H]21    0.022
NS(=O)(=O)[C@@H]1CC[C@@H]2CCCC[C@H]21   0.000